Enthalpies of isomers (calculated, gas phase, 298.15 K):

**C14H15FN4O2 (±0.9 kcal/mol)**

isomer: enthalpy above the lowest of these (kcal/mol)
- O=Cc1nncc([C@H](CCO)CCc2ccncn2)c1F: 0.0
- C#CNN[C@H](F)COc1c(C=C)cc2[nH]ncc2c1CO: 63.8

**C3H5FN2O4 (±0.5 kcal/mol)**

- O=C(O)[C@H](NCF)[N+](=O)[O-]: 0.0
- N[C@H](F)C(=O)OC[N+](=O)[O-]: 3.6

**C16H20N2OS (±0.3 kcal/mol)**

- C#Cc1ccc(C)cc1CN(C(N)=O)[C@H]1CC[C@@H](S)C1: 0.0
- C#Cc1ccc(C)cc1CN(C(N)=O)[C@H]1CC[C@H](S)C1: 0.8

**C9H18N2S (±0.2 kcal/mol)**

- CS[C@]12CCNCC[C@H]1NCC2: 0.0
- CS[C@]12CCNCC[C@@H]1NCC2: 1.9

**C9H5F4N (±0.6 kcal/mol)**

- Fc1cccc2cc(C(F)(F)F)[nH]c12: 0.0
- Fc1cc2cccc(C(F)(F)F)c2[nH]1: 0.1

**C6H7NO2 (±0.19 kcal/mol)**

- C#CC/N=C/CC(=O)O: 0.0
- C#CC/N=C\CC(=O)O: 3.2

**C10H14OS3 (±0.6 kcal/mol)**

- COc1ccc(CSSCSC)cc1: 0.0
- C[S@](=O)CSSCCc1ccccc1: 5.3

**C10H18O2 (±0.2 kcal/mol)**

- C1CC[C@H]2OCCC[C@@H]2COC1: 0.0
- C1CC[C@H]2OCCC[C@H]2COC1: 1.6